## Enthalpies of homolysis, calculated (isolated molecules, 298.15 K, machine-learned potential, ±2 kJ/mol)

### CC(=O)OCSCO

bond: radicals formed | enthalpy of homolysis (kJ/mol)
O-H: CC(=O)OCSC[O] + hydrogen atom, [H] | 449.3
C-H: [CH2]C(=O)OCSCO + hydrogen atom, [H] | 412.6
C-O: acetyl radical, C[C]=O + [O]CSCO | 410.7
C-H: CC(=O)O[CH]SCO + hydrogen atom, [H] | 406.5
C-C: methyl radical, [CH3] + O=[C]OCSCO | 402.1
C-H: CC(=O)OCS[CH]O + hydrogen atom, [H] | 388.5
C-O: [CH2]SCOC(C)=O + hydroxyl radical, [OH] | 381.8
C-O: CC([O])=O + [CH2]SCO | 350.7
C-S: [CH2]OC(C)=O + OC[S] | 315.8
C-S: CC(=O)OC[S] + [CH2]O | 310.6

### N#Cc1cccc(C(=O)CC(F)(F)F)c1

C-C: [C]#N + O=C(CC(F)(F)F)c1c[c]ccc1 | 553.1
C-F: N#Cc1cccc(C(=O)C[C](F)F)c1 + fluorine atom, [F] | 527.9
C-H: N#Cc1[c]ccc(C(=O)CC(F)(F)F)c1 + hydrogen atom, [H] | 480.6
C-H: N#Cc1c[c]cc(C(=O)CC(F)(F)F)c1 + hydrogen atom, [H] | 475.7
C-H: N#Cc1[c]c(C(=O)CC(F)(F)F)ccc1 + hydrogen atom, [H] | 474.2
C-H: N#Cc1cc[c]c(C(=O)CC(F)(F)F)c1 + hydrogen atom, [H] | 470.4
C-H: N#Cc1cccc(C(=O)[CH]C(F)(F)F)c1 + hydrogen atom, [H] | 411.2
C-C: N#Cc1c[c]ccc1 + O=[C]CC(F)(F)F | 406.3
C-C: [CH2]C(=O)c1cccc(C#N)c1 + F[C](F)F | 379.4
C-C: N#Cc1cccc([C]=O)c1 + [CH2]C(F)(F)F | 348.6

### CC=C=Cc1ccc([N+](=O)[O-])cc1

C-H: CC=C=Cc1c[c]c([N+](=O)[O-])cc1 + hydrogen atom, [H] | 482.5
C-H: CC=C=Cc1[c]cc([N+](=O)[O-])cc1 + hydrogen atom, [H] | 475.8
C-C: [CH]=C=CC + O=[N+]([O-])c1cc[c]cc1 | 403.9
C-H: [CH2]C=C=Cc1ccc([N+](=O)[O-])cc1 + hydrogen atom, [H] | 374.4
C-H: CC=C=[C]c1ccc([N+](=O)[O-])cc1 + hydrogen atom, [H] | 361.4
C-H: C[C]=C=Cc1ccc([N+](=O)[O-])cc1 + hydrogen atom, [H] | 338.3
C-N: CC=C=Cc1cc[c]cc1 + O=[N+][O-] | 311.8
C-C: methyl radical, [CH3] + [CH]=C=Cc1ccc([N+](=O)[O-])cc1 | 310.3

### CS(=O)(=O)c1nc(C(F)(F)F)cs1

C-F: CS(=O)(=O)c1nc([C](F)F)cs1 + fluorine atom, [F] | 504.4
C-H: CS(=O)(=O)c1nc(C(F)(F)F)[c]s1 + hydrogen atom, [H] | 502.7
C-C: CS(=O)(=O)c1n[c]cs1 + F[C](F)F | 461.8
C-H: [CH2]S(=O)(=O)c1nc(C(F)(F)F)cs1 + hydrogen atom, [H] | 439.2
C-S: C[S](=O)=O + FC(F)(F)c1cs[c]n1 | 324.5
C-S: methyl radical, [CH3] + O=[S](=O)c1nc(C(F)(F)F)cs1 | 312.2

### CC(C)(C)CC(=O)SCC(=O)O

O-H: CC(C)(C)CC(=O)SCC([O])=O + hydrogen atom, [H] | 457.5
C-O: CC(C)(C)CC(=O)SC[C]=O + hydroxyl radical, [OH] | 452.9
C-H: [CH2]C(C)(C)CC(=O)SCC(=O)O + hydrogen atom, [H] | 429.7
C-H: CC(C)(C)[CH]C(=O)SCC(=O)O + hydrogen atom, [H] | 393.6
C-H: CC(C)(C)CC(=O)S[CH]C(=O)O + hydrogen atom, [H] | 373.0
C-C: methyl radical, [CH3] + C[C](C)CC(=O)SCC(=O)O | 364.8
C-C: [CH2]C(C)(C)C + O=[C]SCC(=O)O | 357.3
C-C: [CH2]SC(=O)CC(C)(C)C + O=[C]O | 357.0
C-C: tert-butyl radical, C[C](C)C + [CH2]C(=O)SCC(=O)O | 346.6
C-S: CC(C)(C)C[C]=O + O=C(O)C[S] | 321.9
C-S: CC(C)(C)CC(=O)[S] + [CH2]C(=O)O | 303.0

### COc1cnccc1S

C-H: COc1cnc[c]c1S + hydrogen atom, [H] | 474.5
C-H: COc1cn[c]cc1S + hydrogen atom, [H] | 452.6
C-H: COc1[c]nccc1S + hydrogen atom, [H] | 440.5
C-O: methoxy radical, C[O] + Sc1[c]cncc1 | 428.9
C-H: [CH2]Oc1cnccc1S + hydrogen atom, [H] | 411.5
C-S: COc1[c]ccnc1 + sulfanyl radical, [SH] | 370.9
S-H: COc1cnccc1[S] + hydrogen atom, [H] | 354.5
C-O: methyl radical, [CH3] + [O]c1cnccc1S | 253.5

### FC(F)(F)c1cc(-c2ccccc2)no1

C-C: FC(F)(F)c1c[c]no1 + phenyl radical, [c]1ccccc1 | 520.5
C-H: FC(F)(F)c1[c]c(-c2ccccc2)no1 + hydrogen atom, [H] | 509.7
C-F: fluorine atom, [F] + F[C](F)c1cc(-c2ccccc2)no1 | 494.4
C-H: FC(F)(F)c1cc(-c2cc[c]cc2)no1 + hydrogen atom, [H] | 473.4
C-H: FC(F)(F)c1cc(-c2c[c]ccc2)no1 + hydrogen atom, [H] | 473.1
C-H: FC(F)(F)c1cc(-c2[c]cccc2)no1 + hydrogen atom, [H] | 470.9
C-C: F[C](F)F + [c]1cc(-c2ccccc2)no1 | 467.6